Deprotonation enthalpies of O=P(O)(O)Oc1cccc([SiH3])c1 (computed, isolated molecules, 298.15 K, ±0.5 kcal/mol)

| ion formed | atom | deprotonation enthalpy (kcal/mol) |
| --- | --- | --- |
| O=P([O-])(O)Oc1cccc([SiH3])c1 | O | 320.1 |